Geometry and vibrations (computed, isolated molecules, Å, at the energy minimum)

O=S(=O)(c1cnsn1)N(/C=C/F)/C(Cl)=N\O, C5H4ClFN4O3S2:

Frequencies (harmonic, cm-1): 28, 33, 41, 64, 77, 102, 114, 148, 172, 240, 254, 286, 290, 322, 331, 343, 403, 411, 447, 481, 519, 533, 545, 592, 640, 690, 715, 794, 810, 817, 849, 910, 918, 952, 976, 1003, 1113, 1173, 1193, 1219, 1268, 1311, 1314, 1343, 1371, 1396, 1447, 1486, 1674, 1730, 3220, 3241, 3248, 3824
Zero-point energy: 295.6 kJ/mol
Entropy at 298.15 K (vibrations below 60 cm^-1 counted as 60): 535.7 J/(mol K)
Rotational constants (GHz): 0.598, 0.298, 0.262

20
C5H4ClFN4O3S2
C -0.66 0.41 2.73
C -0.45 0.04 -2.77
H 0.26 -0.63 -3.23
O -0.48 -1.89 -0.38
H 0.42 1.95 1.78
S 1.22 0.73 -0.61
H -0.81 -2.73 -0.71
C 1.00 -1.28 1.12
N 0.76 0.08 0.84
C -0.25 0.78 -1.58
H -0.97 -0.62 2.82
N -1.26 1.54 -1.22
F -1.17 1.20 3.68
O 1.60 2.07 -0.34
C 0.16 0.91 1.82
O 2.08 -0.22 -1.22
S -2.41 1.32 -2.34
Cl 2.14 -1.60 2.36
N -1.64 0.26 -3.31
N 0.46 -2.28 0.56

O=S(=O)(c1conn1)[C@@H]1C[C@H]2NCC[C@@]12S(=O)(=O)Cc1cnno1, C11H13N5O6S2:

Frequencies (harmonic, cm-1): 19, 40, 47, 54, 66, 73, 80, 98, 120, 136, 158, 176, 183, 228, 239, 258, 269, 303, 308, 316, 347, 358, 380, 422, 448, 478, 514, 532, 558, 564, 598, 616, 640, 641, 652, 664, 692, 697, 720, 762, 786, 820, 827, 846, 850, 897, 899, 910, 942, 956, 963, 965, 980, 1002, 1014, 1018, 1040, 1046, 1085, 1103, 1135, 1145, 1153, 1164, 1175, 1178, 1192, 1229, 1234, 1237, 1246, 1249, 1258, 1282, 1296, 1315, 1318, 1337, 1356, 1380, 1387, 1390, 1395, 1423, 1446, 1449, 1471, 1479, 1491, 1517, 1567, 1622, 3046, 3068, 3074, 3082, 3083, 3129, 3138, 3138, 3152, 3178, 3294, 3301, 3525
Zero-point energy: 700.6 kJ/mol
Entropy at 298.15 K (vibrations below 60 cm^-1 counted as 60): 632.8 J/(mol K)
Rotational constants (GHz): 0.328, 0.173, 0.154

37
C11H13N5O6S2
N -0.40 -1.32 2.91
C -0.95 -1.61 0.59
O 2.86 -0.61 0.10
H -0.85 -0.19 -3.18
H -0.49 1.30 2.68
O 2.12 2.33 0.01
H 1.81 -0.64 -2.30
N -1.91 -2.06 -3.05
C 1.53 -1.60 -1.90
H 1.03 4.97 0.37
S 1.75 -1.49 -0.11
C -0.83 -1.22 -2.89
O -0.28 -3.20 -2.14
N -1.63 -3.21 -2.62
C -0.17 3.28 -0.45
C 0.60 -0.58 2.19
H -2.12 -0.50 2.06
C 0.16 -1.95 -2.33
C -1.54 -1.42 2.00
H 2.25 -2.37 -2.18
H 1.22 1.53 2.24
H 1.61 -0.83 2.53
C 0.01 0.78 0.57
O 0.79 1.34 -1.85
N -1.49 3.30 -0.85
C 0.13 4.53 -0.02
O 1.78 -2.83 0.40
C 0.31 -0.75 0.63
H -1.63 -1.31 -0.20
H -0.04 -2.25 3.10
C 0.33 0.93 2.07
S 0.88 1.88 -0.53
H -1.03 0.94 0.30
H -2.20 -2.24 2.29
O -0.95 5.29 -0.16
H -0.67 -2.65 0.45
N -1.98 4.43 -0.70

O=S(=O)(c1conn1)[C@@H]1C[C@H]2NCC[C@]12S(=O)(=O)Cc1cnno1, C11H13N5O6S2:

Frequencies (harmonic, cm-1): 28, 33, 50, 51, 63, 80, 108, 116, 122, 154, 174, 188, 213, 227, 254, 265, 273, 289, 304, 323, 342, 347, 382, 414, 427, 457, 522, 531, 543, 570, 583, 624, 640, 665, 675, 682, 692, 699, 745, 750, 772, 780, 792, 836, 843, 864, 888, 905, 924, 945, 963, 965, 984, 986, 1011, 1038, 1043, 1048, 1095, 1108, 1125, 1149, 1154, 1164, 1174, 1176, 1207, 1217, 1232, 1237, 1239, 1255, 1267, 1275, 1286, 1294, 1324, 1347, 1357, 1374, 1382, 1389, 1417, 1421, 1443, 1456, 1490, 1491, 1505, 1519, 1556, 1628, 3038, 3073, 3079, 3088, 3109, 3121, 3130, 3152, 3157, 3184, 3278, 3306, 3516
Zero-point energy: 700.8 kJ/mol
Entropy at 298.15 K (vibrations below 60 cm^-1 counted as 60): 624.8 J/(mol K)
Rotational constants (GHz): 0.337, 0.205, 0.157

37
C11H13N5O6S2
H -1.86 1.84 -1.36
H 0.14 2.07 -2.43
C -2.61 2.27 0.71
S -0.73 -1.87 0.31
C 1.27 -3.78 -0.14
O -0.06 3.49 -0.11
N 2.02 -1.53 -2.62
C -1.14 0.95 1.72
C -0.66 0.94 0.27
N 0.77 -3.49 1.98
C 1.09 -0.52 -2.75
H 1.38 -3.77 -1.21
H 0.96 0.66 2.44
H -1.16 2.97 1.97
N 3.00 -1.13 -1.95
O 2.77 0.23 -1.58
C 0.06 0.11 2.19
H -1.94 0.21 1.70
H -2.65 3.30 0.36
H -2.58 0.44 -0.56
O -1.85 -2.03 1.18
C 0.47 -3.08 0.70
O 2.03 -4.59 0.57
S 0.58 2.20 -0.10
H -3.62 1.93 0.91
O -0.89 -1.94 -1.11
H -0.15 -0.66 2.94
C 1.57 0.55 -2.09
H 1.75 2.68 -2.01
O 1.76 1.99 0.68
C -1.97 1.32 -0.41
C 0.13 -0.36 0.70
N -1.82 2.20 1.97
H 0.16 -0.67 -3.27
N 1.66 -4.36 1.96
H 1.13 -0.47 0.27
C 1.02 1.90 -1.83

O=S(=O)(c1cscn1)[C@@H]1CC[C@@H](/N=C/[C@@H]2CCCS2)C1, C13H18N2O2S3:

Frequencies (harmonic, cm-1): 12, 18, 30, 43, 57, 68, 87, 106, 110, 153, 164, 196, 229, 246, 272, 303, 318, 362, 365, 388, 408, 466, 480, 487, 503, 533, 601, 643, 646, 658, 680, 697, 702, 732, 778, 784, 833, 842, 846, 856, 874, 890, 905, 922, 925, 932, 940, 950, 965, 981, 1008, 1029, 1050, 1070, 1077, 1088, 1099, 1103, 1144, 1172, 1176, 1178, 1203, 1213, 1230, 1244, 1272, 1286, 1296, 1302, 1304, 1327, 1338, 1339, 1343, 1352, 1360, 1364, 1371, 1374, 1412, 1448, 1476, 1481, 1484, 1491, 1501, 1506, 1508, 1719, 3007, 3013, 3054, 3058, 3058, 3065, 3067, 3074, 3074, 3108, 3110, 3114, 3121, 3128, 3131, 3139, 3233, 3269
Zero-point energy: 798.8 kJ/mol
Entropy at 298.15 K (vibrations below 60 cm^-1 counted as 60): 605.4 J/(mol K)
Rotational constants (GHz): 0.548, 0.112, 0.101

38
C13H18N2O2S3
C 2.11 2.95 0.41
H -1.13 1.20 -1.77
C 3.26 1.53 -1.22
O -1.33 -4.10 0.57
H -0.20 -1.61 1.02
C 3.09 1.80 0.28
H 2.74 0.90 0.78
C -0.81 -1.58 0.12
H -0.55 -2.55 -1.81
C -1.15 0.13 -1.57
H -4.90 -2.40 1.22
H 3.39 4.62 -0.09
H 1.79 4.71 -0.84
S -4.52 -1.85 3.59
O -3.01 -2.77 -0.67
H -0.98 0.52 0.55
H 4.06 2.09 0.69
C 2.16 0.70 -1.82
H -2.52 -0.20 0.10
C -2.80 -2.38 1.85
C 0.01 -1.90 -1.15
H 2.05 3.32 1.43
C -2.84 -1.86 3.97
H 0.96 -2.38 -0.91
H 2.20 0.58 -2.91
C -1.46 -0.20 -0.11
N 1.23 0.20 -1.13
C 0.19 -0.54 -1.83
H 4.22 1.08 -1.45
H 1.12 2.60 0.11
S 3.23 3.19 -2.02
H 0.42 -0.64 -2.89
C 2.58 4.04 -0.54
H -1.90 -0.32 -2.22
S -2.01 -2.86 0.35
C -4.15 -2.26 1.98
N -2.05 -2.15 2.98
H -2.49 -1.63 4.96

O=S(=O)(c1cscn1)[C@@H]1CC[C@@H](/N=C\[C@@H]2CCCS2)C1, C13H18N2O2S3:

Frequencies (harmonic, cm-1): 10, 16, 22, 42, 48, 60, 69, 110, 128, 149, 158, 194, 242, 244, 269, 310, 335, 352, 366, 394, 413, 461, 485, 504, 526, 534, 595, 611, 646, 658, 668, 697, 699, 736, 775, 781, 833, 846, 851, 863, 879, 890, 910, 917, 924, 928, 938, 943, 962, 989, 997, 1033, 1050, 1064, 1083, 1091, 1102, 1107, 1132, 1171, 1175, 1193, 1205, 1219, 1227, 1243, 1268, 1285, 1296, 1299, 1302, 1312, 1327, 1338, 1352, 1352, 1364, 1370, 1372, 1384, 1416, 1448, 1480, 1486, 1487, 1491, 1501, 1507, 1508, 1702, 3037, 3043, 3051, 3055, 3067, 3068, 3074, 3085, 3094, 3104, 3107, 3113, 3117, 3128, 3131, 3143, 3234, 3270
Zero-point energy: 799.3 kJ/mol
Entropy at 298.15 K (vibrations below 60 cm^-1 counted as 60): 606.3 J/(mol K)
Rotational constants (GHz): 0.706, 0.097, 0.092

38
C13H18N2O2S3
C -1.88 -3.99 0.84
H 0.70 6.76 1.08
C 2.54 4.82 -1.13
H -0.36 -2.89 -0.22
H -0.45 0.78 -2.58
H -1.78 -6.10 1.38
H -0.84 2.66 -0.28
H 1.64 -0.15 -1.23
C 1.12 6.07 0.37
N -1.29 -0.42 0.43
C -0.83 0.88 -1.57
C -0.44 -0.36 -0.76
H -2.46 -4.06 -0.08
S 0.40 -3.25 2.03
H 0.63 -5.61 2.42
C 0.93 1.42 0.09
C -0.22 -4.94 2.34
C -1.44 -1.52 1.05
H -2.57 -3.77 1.66
H -0.52 -1.26 -1.37
S 0.57 3.12 -2.04
H -1.91 1.02 -1.62
O -0.48 3.65 -2.86
H -2.05 -1.49 1.95
H 1.90 1.91 0.01
O 1.70 2.48 -2.66
S 2.78 6.15 -0.09
C -0.85 -2.87 0.75
C -1.11 -5.27 1.15
H 0.59 1.49 1.12
H 1.37 -0.71 0.43
H -0.50 -5.55 0.29
H -0.78 -4.95 3.27
C 1.00 -0.05 -0.35
C -0.14 2.04 -0.83
N 0.43 5.13 -0.21
H 3.33 4.39 -1.73
C 1.24 4.43 -1.06

O=S(=O)(c1cscn1)[C@@H]1CC[C@H](/N=C/[C@@H]2CCCS2)C1, C13H18N2O2S3:

Frequencies (harmonic, cm-1): 20, 35, 45, 53, 67, 78, 96, 114, 145, 164, 175, 189, 226, 268, 271, 300, 326, 343, 364, 416, 439, 448, 463, 479, 499, 507, 565, 572, 609, 642, 680, 701, 726, 746, 778, 785, 830, 842, 855, 859, 882, 893, 907, 915, 924, 936, 954, 962, 974, 992, 1008, 1023, 1048, 1067, 1070, 1088, 1103, 1122, 1158, 1161, 1179, 1188, 1206, 1226, 1238, 1246, 1269, 1275, 1292, 1298, 1307, 1310, 1334, 1337, 1339, 1345, 1355, 1364, 1368, 1378, 1415, 1450, 1486, 1489, 1490, 1492, 1502, 1504, 1508, 1715, 3001, 3006, 3038, 3048, 3052, 3060, 3065, 3074, 3078, 3090, 3104, 3108, 3116, 3130, 3131, 3138, 3226, 3270
Zero-point energy: 798.8 kJ/mol
Entropy at 298.15 K (vibrations below 60 cm^-1 counted as 60): 596.7 J/(mol K)
Rotational constants (GHz): 0.462, 0.175, 0.148

38
C13H18N2O2S3
C 2.24 0.54 2.24
C -0.10 -1.00 -1.07
N 0.66 -0.29 -0.35
C -2.58 -1.01 -1.52
H -2.14 -2.62 -4.47
C -1.22 -0.39 -1.85
C 2.91 1.03 0.95
C -2.41 -1.79 -3.81
C -2.75 -2.24 -2.40
N -1.20 1.17 1.91
H -1.21 0.68 -1.67
H -3.23 -1.24 -4.26
H 0.03 -2.09 -1.17
O 1.96 3.00 3.02
C -0.21 3.11 1.11
H -2.06 -3.03 -2.09
S -0.96 -0.69 -3.64
H 0.44 -0.74 2.15
H 3.19 -0.06 -0.94
C 3.03 -0.25 0.12
O 0.72 1.22 4.25
H 2.98 0.37 3.02
C -0.14 2.03 1.93
H -2.64 -1.25 -0.46
C 1.71 -0.97 0.39
C 1.50 -0.77 1.90
S 1.22 1.77 3.02
C -2.09 1.60 1.06
S -1.68 3.06 0.25
H 2.25 1.73 0.43
H 1.94 -1.60 2.44
H -3.02 1.10 0.87
H 1.75 -2.04 0.13
H 0.51 3.90 1.00
H 3.86 -0.86 0.49
H -3.36 -0.29 -1.75
H 3.85 1.53 1.14
H -3.76 -2.64 -2.35